Vibrations (computed, isolated molecules, harmonic):

COC/C=C/C=C/C=C\S, C8H12OS:

Harmonic vibrations (cm^-1): 28, 49, 65, 84, 95, 129, 164, 199, 229, 247, 303, 322, 380, 463, 478, 588, 685, 706, 755, 787, 881, 929, 933, 968, 982, 1020, 1040, 1067, 1110, 1174, 1178, 1188, 1204, 1238, 1264, 1269, 1322, 1330, 1332, 1393, 1424, 1481, 1500, 1506, 1522, 1608, 1667, 1702, 2732, 2955, 2976, 2996, 3051, 3138, 3144, 3146, 3150, 3166, 3181, 3212
Zero-point energy: 4.887 eV
Entropy at 298.15 K (vibrations below 60 cm^-1 counted as 60): 471.1 J/(mol K)
Rotational constants (GHz): 2.807, 0.301, 0.273

COC/C=C/C=C/C=C\c1ccc(Cl)cc1, C14H15ClO:

Harmonic vibrations (cm^-1): 18, 27, 45, 58, 82, 112, 126, 127, 191, 204, 242, 252, 281, 307, 325, 369, 375, 417, 434, 461, 507, 535, 562, 619, 641, 702, 746, 769, 816, 822, 844, 865, 894, 949, 958, 970, 988, 988, 993, 1028, 1034, 1084, 1106, 1121, 1124, 1152, 1182, 1187, 1198, 1207, 1219, 1237, 1265, 1302, 1311, 1319, 1326, 1336, 1346, 1395, 1426, 1453, 1477, 1494, 1499, 1518, 1529, 1605, 1628, 1645, 1672, 1695, 2993, 2999, 3062, 3086, 3135, 3144, 3144, 3146, 3150, 3166, 3172, 3182, 3197, 3213, 3214
Zero-point energy: 6.865 eV
Entropy at 298.15 K (vibrations below 60 cm^-1 counted as 60): 544.5 J/(mol K)
Rotational constants (GHz): 0.829, 0.134, 0.119

COC/C=C/C=C\C=C/c1ccc(Cl)cc1, C14H15ClO:

Harmonic vibrations (cm^-1): 17, 28, 34, 64, 82, 107, 123, 132, 189, 191, 229, 256, 274, 316, 358, 384, 392, 417, 438, 466, 508, 556, 578, 639, 658, 708, 757, 767, 807, 816, 844, 856, 866, 949, 969, 970, 979, 988, 993, 1020, 1030, 1034, 1094, 1120, 1123, 1145, 1170, 1186, 1198, 1211, 1218, 1242, 1270, 1287, 1311, 1320, 1333, 1339, 1391, 1405, 1427, 1475, 1480, 1494, 1499, 1518, 1529, 1602, 1618, 1644, 1669, 1693, 2992, 2999, 3062, 3086, 3143, 3148, 3150, 3155, 3162, 3178, 3182, 3184, 3197, 3212, 3214
Zero-point energy: 6.873 eV
Entropy at 298.15 K (vibrations below 60 cm^-1 counted as 60): 541.7 J/(mol K)
Rotational constants (GHz): 1.523, 0.115, 0.112

COC/C=C/C=C\C=C\c1ccc(Cl)cc1, C14H15ClO:

Harmonic vibrations (cm^-1): 16, 28, 37, 65, 84, 86, 136, 151, 180, 188, 228, 244, 245, 276, 335, 343, 357, 412, 416, 455, 497, 528, 636, 651, 654, 710, 716, 756, 825, 834, 842, 858, 882, 934, 954, 964, 979, 994, 1014, 1032, 1040, 1054, 1073, 1120, 1124, 1173, 1175, 1188, 1198, 1224, 1237, 1257, 1268, 1287, 1296, 1316, 1323, 1340, 1354, 1423, 1430, 1458, 1481, 1500, 1506, 1522, 1530, 1608, 1627, 1643, 1672, 1700, 2957, 2978, 2996, 3052, 3140, 3144, 3147, 3150, 3166, 3177, 3180, 3194, 3202, 3211, 3213
Zero-point energy: 6.856 eV
Entropy at 298.15 K (vibrations below 60 cm^-1 counted as 60): 547.9 J/(mol K)
Rotational constants (GHz): 0.812, 0.137, 0.117

COC/C=C/C=C/C=C/c1ccccc1, C14H16O:

Harmonic vibrations (cm^-1): 18, 30, 43, 50, 96, 118, 130, 161, 198, 228, 234, 271, 304, 357, 379, 408, 427, 451, 513, 551, 566, 628, 632, 700, 758, 809, 849, 852, 860, 896, 927, 946, 948, 985, 986, 990, 1003, 1016, 1026, 1049, 1091, 1100, 1149, 1161, 1173, 1182, 1186, 1201, 1210, 1232, 1244, 1279, 1312, 1319, 1324, 1331, 1338, 1359, 1375, 1402, 1477, 1484, 1495, 1499, 1519, 1532, 1621, 1640, 1650, 1673, 1695, 2992, 2998, 3061, 3088, 3133, 3139, 3140, 3142, 3147, 3150, 3158, 3172, 3182, 3192, 3199, 3209
Zero-point energy: 7.114 eV
Entropy at 298.15 K (vibrations below 60 cm^-1 counted as 60): 520.3 J/(mol K)
Rotational constants (GHz): 2.728, 0.131, 0.129

COc1ccc(/C=C/C=C/C=C/B(O)O)cc1, C13H15BO3:

Harmonic vibrations (cm^-1): 19, 31, 33, 48, 87, 90, 121, 144, 174, 187, 195, 246, 262, 278, 328, 341, 373, 405, 431, 452, 476, 509, 516, 531, 562, 565, 601, 650, 653, 729, 777, 809, 823, 840, 846, 866, 871, 903, 944, 954, 976, 998, 1013, 1028, 1034, 1038, 1082, 1129, 1152, 1164, 1183, 1196, 1203, 1214, 1244, 1263, 1289, 1312, 1327, 1329, 1335, 1342, 1360, 1401, 1423, 1455, 1480, 1507, 1517, 1552, 1616, 1632, 1653, 1666, 1676, 3023, 3092, 3112, 3137, 3140, 3142, 3150, 3157, 3160, 3174, 3190, 3208, 3220, 3863, 3896
Zero-point energy: 7.013 eV
Entropy at 298.15 K (vibrations below 60 cm^-1 counted as 60): 556.5 J/(mol K)
Rotational constants (GHz): 2.919, 0.093, 0.090